**Enthalpies of homolysis (calculated, isolated molecules, 298.15 K, ±0.5 kcal/mol)**

ClCCC1CC1

bond: radicals formed; enthalpy of homolysis (kcal/mol)
- C-Cl: [Cl] + [CH2]CC1CC1; 85.2
- C-C: [CH2]Cl + [CH2]C1CC1; 86.0
- C-C: [CH2]CCl + [CH]1CC1; 98.4
- C-H: Cl[CH]CC1CC1 + [H]; 97.7
- C-H: ClC[CH]C1CC1 + [H]; 95.7
- C-H: ClCC[C]1CC1 + [H]; 106.5
- C-H: ClCCC1[CH]C1 + [H]; 108.9

C=CCCc1cccc(C=C)c1

- C-C: [CH]=C + [CH2]Cc1cccc(C=C)c1; 100.8
- C-C: [CH2]C=C + [CH2]c1cccc(C=C)c1; 62.8
- C-C: [CH2]CC=C + C=Cc1c[c]ccc1; 103.0
- C-C: C=CCCc1c[c]ccc1 + [CH]=C; 115.7
- C-H: [CH]=CCCc1cccc(C=C)c1 + [H]; 111.0
- C-H: C=[C]CCc1cccc(C=C)c1 + [H]; 107.5
- C-H: C=C[CH]Cc1cccc(C=C)c1 + [H]; 85.7
- C-H: C=CC[CH]c1cccc(C=C)c1 + [H]; 89.1
- C-H: C=CCCc1[c]ccc(C=C)c1 + [H]; 112.8
- C-H: C=CCCc1c[c]cc(C=C)c1 + [H]; 112.5
- C-H: C=CCCc1cc[c]c(C=C)c1 + [H]; 113.2
- C-H: C=[C]c1cccc(CCC=C)c1 + [H]; 103.2
- C-H: [CH]=Cc1cccc(CCC=C)c1 + [H]; 110.9
- C-H: C=CCCc1[c]c(C=C)ccc1 + [H]; 112.1